# Geometry (calculated, isolated molecules, Å, at the energy minimum)

24
C6H13NO4
H 0.732 -1.701 -3.025
H -1.348 2.466 2.188
C 1.051 -2.463 -2.317
H 0.610 1.080 -1.216
H 0.304 3.045 1.887
H -1.026 3.549 0.830
C 0.049 0.415 1.279
O 0.384 -1.183 -0.470
H -0.361 0.447 2.286
N -0.429 1.572 0.535
H 0.938 -3.449 -2.754
H -0.695 -2.676 1.179
H 2.095 -2.276 -2.074
O -1.765 -0.718 0.212
H -1.832 0.235 0.024
C 0.219 -2.370 -1.075
O -0.498 -3.251 -0.662
C 0.466 1.932 -0.559
C -0.631 2.718 1.411
H 0.025 2.748 -1.129
H 1.140 0.367 1.348
H 1.447 2.257 -0.186
O -0.394 -1.865 1.614
C -0.482 -0.880 0.673

Structure: CC(=O)OC(O)(O)CN(C)C

24
C6H13O4P
C -0.472 -0.604 0.229
H -1.618 0.161 1.548
O 0.479 -1.161 1.057
C -0.996 -2.721 -0.745
H 1.204 3.335 -0.672
C 0.459 3.454 0.116
O -0.719 -1.414 -0.929
H -1.444 -4.440 -1.901
H 0.123 -2.023 1.320
C -1.385 -3.366 -2.039
H -0.662 -3.116 -2.812
H 0.767 4.270 0.769
H -2.353 -2.978 -2.349
H 2.673 1.694 0.683
H -0.496 3.723 -0.333
H 2.112 0.636 1.994
O -1.715 -0.493 0.845
H 2.336 2.366 2.292
O -0.934 -3.290 0.317
P 0.271 1.926 1.111
H 0.986 0.561 -0.817
C 2.022 1.627 1.556
C 0.053 0.723 -0.276
H -0.689 1.129 -0.963

Structure: CC(=O)OC(O)(O)CP(C)C

22
C5H10O6S
C -0.148 0.124 -0.344
C 2.113 -0.796 -3.097
H -1.946 0.709 -0.540
H -0.045 0.196 3.543
H 1.388 -1.386 -3.655
O 0.452 1.219 0.244
S -1.687 -0.285 1.936
O -2.129 -1.423 2.682
O 1.343 1.321 -2.263
C -0.803 0.778 3.025
H 2.717 -0.210 -3.780
C 1.379 0.120 -2.171
C -0.486 -0.873 0.757
H 0.409 -1.165 1.302
H 0.693 1.804 -0.491
H -0.367 1.589 2.453
H -1.547 1.142 3.730
O -1.226 0.450 -1.136
O 0.755 -0.586 -1.199
O -2.649 0.511 1.215
H -0.950 -1.755 0.318
H 2.734 -1.484 -2.528

Structure: CC(=O)OC(O)(O)CS(C)(=O)=O

26
C10H11ClO4
O 0.343 -0.781 2.585
O -0.637 0.839 1.368
H 0.731 0.391 -3.465
H 0.202 -0.291 3.402
Cl 3.562 0.223 -3.361
H -2.625 -0.459 1.970
C -1.643 1.360 0.655
H 2.047 -1.759 0.788
C 1.754 -1.295 -0.143
C 2.348 -0.284 -2.233
C 0.045 -0.484 -1.617
H 3.778 -1.050 -0.836
C -0.742 -0.557 1.787
O -1.887 -0.733 2.534
H -1.050 3.369 1.014
H -0.436 2.676 -0.479
C 0.401 -1.091 -0.415
O -2.684 0.780 0.434
C -1.308 2.734 0.169
H -1.636 -1.479 0.089
H -1.002 -0.327 -1.846
H -0.486 -2.477 0.976
C 2.731 -0.894 -1.046
C -0.662 -1.481 0.573
H -2.153 3.146 -0.370
C 1.010 -0.076 -2.532

Structure: CC(=O)OC(O)(O)Cc1ccc(Cl)cc1

28
C7H16O4Si
C -1.186 -1.302 2.169
H 1.204 1.497 1.281
C -0.325 -1.570 3.364
Si 0.768 0.706 -1.010
C 0.631 2.369 -1.847
H -2.294 0.676 0.750
O -2.335 -0.939 2.203
H -2.264 -1.500 -0.065
H 2.520 -0.213 -2.490
C 1.539 -0.550 -2.153
H 0.121 2.304 -2.810
H 0.043 -2.592 3.331
H 0.088 3.074 -1.216
H 1.622 2.784 -2.036
H 1.876 -0.120 1.039
H 0.536 -0.905 3.340
O -1.525 1.065 0.314
O -1.823 0.194 -1.834
C 1.735 0.856 0.576
H -0.777 -1.961 -0.924
H -0.899 -1.404 4.269
H 1.675 -1.511 -1.656
C -1.204 -1.282 -0.192
H 2.718 1.291 0.392
O -0.500 -1.523 1.032
H -1.825 1.103 -2.146
H 0.916 -0.708 -3.035
C -1.034 0.160 -0.646

Structure: CC(=O)OCC(O)(O)[Si](C)(C)C

26
C10H11FO4
C 0.407 -2.490 2.407
O 0.158 1.833 -0.271
C 2.125 2.913 -0.937
F 0.869 -3.202 3.448
H 2.725 2.140 -0.462
H -1.552 -2.340 3.245
H 2.290 -2.537 1.404
H 1.972 3.706 -0.209
O 0.362 2.317 -2.461
H 1.431 -1.216 -0.536
O -2.423 -0.494 -1.159
C -0.914 -2.082 2.413
C 1.267 -2.193 1.367
H -0.342 0.339 -2.584
H -2.414 -1.023 1.311
H -1.629 1.837 -1.323
H -2.455 -1.420 -1.417
C 0.804 2.336 -1.338
C -1.383 -1.347 1.332
O -0.256 -0.413 -1.986
C -1.141 1.295 -0.515
H 2.633 3.298 -1.814
C 0.783 -1.455 0.292
C -0.543 -1.030 0.265
C -1.076 -0.189 -0.878
H -1.698 1.419 0.409

Structure: CC(=O)OCC(O)(O)c1ccc(F)cc1